Bonds broken and formed (calculated, isolated molecules, 298.15 K, bond dissociation enthalpies in kcal/mol, machine-learned potential, ±0.5 kcal/mol):

CC(=O)OC(C)(C)CO + hydrogen sulfide (S) → CC(=O)S + CC(C)(O)CO; broken C-O in CC(=O)OC(C)(C)CO 99.2, S-H in hydrogen sulfide (S) 90.9; formed C-S in CC(=O)S 74.1, O-H in CC(C)(O)CO 106.5; ΔH 190.1 - 180.6 = 9.5 kcal/mol